Bond strengths (calculated, isolated molecules, 298.15 K, ±0.5 kcal/mol):

**CN(C)c1ccc(CN)cc1**

bond  radicals formed                               bond dissociation enthalpy (kcal/mol)
C-N   methyl radical ([CH3]) + C[N]c1ccc(CN)cc1     69.1
C-N   [CH2]c1ccc(N(C)C)cc1 + amino radical ([NH2])  72.0
C-H   CN(C)c1ccc([CH]N)cc1 + hydrogen atom ([H])    80.9
C-H   [CH2]N(C)c1ccc(CN)cc1 + hydrogen atom ([H])   90.0
C-N   C[N]C + NCc1cc[c]cc1                          94.3
C-C   CN(C)c1cc[c]cc1 + [CH2]N                      96.0
N-H   CN(C)c1ccc(C[NH])cc1 + hydrogen atom ([H])    100.1
C-H   CN(C)c1[c]cc(CN)cc1 + hydrogen atom ([H])     111.0
C-H   CN(C)c1c[c]c(CN)cc1 + hydrogen atom ([H])     111.9

**C#CC1CCC(c2ccc(OC)cc2)C1**

bond  radicals formed                                     bond dissociation enthalpy (kcal/mol)
C-O   C#CC1CCC(c2ccc([O])cc2)C1 + methyl radical ([CH3])  63.3
C-H   C#CC1CC[C](c2ccc(OC)cc2)C1 + hydrogen atom ([H])    83.6
C-H   C#C[C]1CCC(c2ccc(OC)cc2)C1 + hydrogen atom ([H])    85.6
C-H   C#CC1C[CH]C(c2ccc(OC)cc2)C1 + hydrogen atom ([H])   96.4
C-H   C#CC1[CH]C(c2ccc(OC)cc2)CC1 + hydrogen atom ([H])   97.3
C-H   C#CC1CCC(c2ccc(O[CH2])cc2)C1 + hydrogen atom ([H])  97.5
C-H   C#CC1[CH]CC(c2ccc(OC)cc2)C1 + hydrogen atom ([H])   97.5
C-C   C#CC1C[CH]CC1 + COc1cc[c]cc1                        100.1
C-O   C#CC1CCC(c2cc[c]cc2)C1 + methoxy radical (C[O])     101.7
C-H   C#CC1CCC(c2[c]cc(OC)cc2)C1 + hydrogen atom ([H])    112.2
C-H   C#CC1CCC(c2c[c]c(OC)cc2)C1 + hydrogen atom ([H])    112.3
C-C   [C]#C + COc1ccc(C2C[CH]CC2)cc1                      121.8
C-H   [C]#CC1CCC(c2ccc(OC)cc2)C1 + hydrogen atom ([H])    132.9

**CS(=O)(=O)C1CCN(N)CC1**

bond  radicals formed                                  bond dissociation enthalpy (kcal/mol)
N-N   CS(=O)(=O)C1CC[N]CC1 + amino radical ([NH2])     65.0
C-S   methyl radical ([CH3]) + NN1CCC([S](=O)=O)CC1    71.0
C-S   C[S](=O)=O + NN1CC[CH]CC1                        72.1
N-H   CS(=O)(=O)C1CCN([NH])CC1 + hydrogen atom ([H])   82.1
C-H   CS(=O)(=O)C1C[CH]N(N)CC1 + hydrogen atom ([H])   92.9
C-H   CS(=O)(=O)[C]1CCN(N)CC1 + hydrogen atom ([H])    97.4
C-H   CS(=O)(=O)C1[CH]CN(N)CC1 + hydrogen atom ([H])   101.6
C-H   [CH2]S(=O)(=O)C1CCN(N)CC1 + hydrogen atom ([H])  104.4

**CN(C)CCCc1ccc([N+](=O)[O-])cc1**

bond  radicals formed                                           bond dissociation enthalpy (kcal/mol)
C-N   CN(C)CCCc1cc[c]cc1 + O=[N+][O-]                           74.7
C-C   [CH2]CN(C)C + [CH2]c1ccc([N+](=O)[O-])cc1                 78.3
C-N   methyl radical ([CH3]) + C[N]CCCc1ccc([N+](=O)[O-])cc1    78.4
C-N   C[N]C + [CH2]CCc1ccc([N+](=O)[O-])cc1                     80.9
C-C   [CH2]N(C)C + [CH2]Cc1ccc([N+](=O)[O-])cc1                 83.1
C-H   CN(C)CC[CH]c1ccc([N+](=O)[O-])cc1 + hydrogen atom ([H])   88.1
C-H   CN(C)[CH]CCc1ccc([N+](=O)[O-])cc1 + hydrogen atom ([H])   93.1
C-H   [CH2]N(C)CCCc1ccc([N+](=O)[O-])cc1 + hydrogen atom ([H])  93.7
C-H   CN(C)C[CH]Cc1ccc([N+](=O)[O-])cc1 + hydrogen atom ([H])   99.0
C-C   [CH2]CCN(C)C + O=[N+]([O-])c1cc[c]cc1                     105.6
C-H   CN(C)CCCc1[c]cc([N+](=O)[O-])cc1 + hydrogen atom ([H])    113.1
C-H   CN(C)CCCc1c[c]c([N+](=O)[O-])cc1 + hydrogen atom ([H])    115.1

**FC(F)(F)c1ccc(C=CCl)cc1**

bond  radicals formed                                  bond dissociation enthalpy (kcal/mol)
C-Cl  [CH]=Cc1ccc(C(F)(F)F)cc1 + chlorine atom ([Cl])  94.2
C-H   FC(F)(F)c1ccc([C]=CCl)cc1 + hydrogen atom ([H])  104.2
C-H   FC(F)(F)c1ccc(C=[C]Cl)cc1 + hydrogen atom ([H])  108.3
C-C   F[C](F)F + ClC=Cc1cc[c]cc1                       110.6
C-H   FC(F)(F)c1c[c]c(C=CCl)cc1 + hydrogen atom ([H])  112.5
C-H   FC(F)(F)c1[c]cc(C=CCl)cc1 + hydrogen atom ([H])  114.2
C-C   FC(F)(F)c1cc[c]cc1 + [CH]=CCl                    117.0
C-F   fluorine atom ([F]) + F[C](F)c1ccc(C=CCl)cc1     117.3

**CCOC1CCSCC1**

bond  radicals formed                          bond dissociation enthalpy (kcal/mol)
C-O   ethyl radical ([CH2]C) + [O]C1CCSCC1     86.4
C-C   methyl radical ([CH3]) + [CH2]OC1CCSCC1  86.7
C-O   CC[O] + [CH]1CCSCC1                      86.8
C-H   CCOC1C[CH]SCC1 + hydrogen atom ([H])     93.3
C-H   C[CH]OC1CCSCC1 + hydrogen atom ([H])     94.6
C-H   CCO[C]1CCSCC1 + hydrogen atom ([H])      95.3
C-H   CCOC1[CH]CSCC1 + hydrogen atom ([H])     98.4
C-H   [CH2]COC1CCSCC1 + hydrogen atom ([H])    102.6